Distorted molecules: calculated positions (Å) and forces (eV/Å, ±0.009); atoms in the order of the SMILES, hydrogens last

**CC(=O)NCOC(C)=S**

Energy above the relaxed shape: 4.490 eV

18
positions, forces
C 2.742 -0.646 -0.969 2.475 -2.986 -5.775
C 1.374 -1.099 -0.962 -0.181 0.114 -3.691
O 0.942 -1.450 -2.059 -1.108 -0.408 0.485
N 0.714 -1.074 0.176 -0.033 2.993 4.724
C -0.786 -1.099 0.282 6.727 -12.162 2.835
O -1.402 -0.098 0.068 -6.760 12.066 -2.003
C -1.498 1.014 0.923 0.672 -1.019 -0.630
C -2.390 2.188 0.274 -6.276 -9.334 11.177
S -0.666 0.903 2.328 -0.671 0.871 -0.239
H 3.426 -1.558 -1.352 -1.630 1.655 0.888
H 3.050 0.095 -1.728 -0.985 -0.108 0.367
H 3.131 -0.417 -0.122 2.342 1.732 5.649
H 1.198 -0.427 0.936 -1.455 -2.117 -2.073
H -0.954 -1.655 1.328 0.012 1.294 -1.968
H -0.993 -1.780 -0.549 -0.289 -0.451 0.401
H -2.444 2.792 1.098 -0.243 2.234 1.498
H -1.914 2.460 -0.416 5.917 4.206 -10.607
H -3.393 1.612 0.241 1.485 1.420 -1.034

**CC(=O)CNC(=O)[C@H](N)NC(C)=O**

Energy above the relaxed shape: 0.457 eV

26
positions, forces
C 0.055 4.954 -0.333 -0.203 1.133 0.334
C -0.556 3.612 -0.191 0.618 -2.052 -1.068
O -1.738 3.351 -0.236 0.200 0.528 0.302
C 0.480 2.425 -0.143 -2.409 1.241 -0.625
N -0.225 1.189 -0.128 -1.546 0.379 -0.120
C 0.462 0.058 -0.119 -0.948 -1.550 -0.003
O 1.671 -0.040 -0.051 0.888 0.302 -0.004
C -0.405 -1.225 -0.233 -0.545 1.522 0.706
N -1.690 -1.012 0.421 -0.645 -1.217 -0.299
N 0.374 -2.294 0.273 -1.315 -1.700 -0.358
C -0.012 -3.580 0.010 -1.708 -0.395 0.000
C 0.937 -4.723 0.396 -1.125 1.183 -0.983
O -1.152 -3.799 -0.446 1.647 0.124 0.423
H 0.710 5.151 0.527 -0.020 -0.038 -0.320
H 0.629 5.075 -1.260 -0.024 -0.393 0.296
H -0.729 5.712 -0.351 0.036 -0.075 0.094
H 1.141 2.508 -0.980 0.465 0.037 -0.554
H 1.022 2.558 0.731 1.357 0.156 1.677
H -1.275 1.186 -0.116 1.582 -0.078 -0.064
H -0.629 -1.356 -1.275 -0.073 -0.246 -0.640
H -1.566 -0.948 1.435 -0.098 -0.234 -0.491
H -2.272 -1.863 0.192 0.836 1.313 0.616
H 1.309 -2.089 0.416 2.104 0.434 0.386
H 1.744 -4.341 0.960 0.811 0.134 0.852
H 0.364 -5.487 0.889 -0.063 -0.185 0.305
H 1.328 -5.119 -0.521 0.177 -0.325 -0.464

**C[S@](=O)C(=O)CC(=O)B(O)O**

Energy above the relaxed shape: 5.366 eV

18
positions, forces
C 1.296 -2.216 -1.003 -0.682 3.545 0.519
S 2.331 -1.119 0.556 -2.074 -1.646 -2.875
O 1.711 -1.882 1.600 0.465 -1.599 3.310
C 1.078 0.071 0.318 1.175 9.933 -4.006
O 1.373 1.139 -0.637 -1.479 -5.915 4.171
C -0.008 0.490 1.364 -1.721 -13.127 -9.042
C -1.324 0.583 0.522 -0.448 -1.969 -0.706
O -2.166 -0.325 0.637 1.458 1.534 0.002
B -1.639 1.787 -0.574 -6.106 -2.273 3.337
O -0.905 2.749 -0.965 1.570 1.704 -1.482
O -3.074 1.904 -0.567 5.589 5.838 -2.320
H 0.256 -2.138 -0.559 1.266 0.018 -0.514
H 1.467 -1.497 -1.837 -0.319 -1.114 0.249
H 1.579 -3.230 -1.087 0.937 -0.732 0.028
H -0.031 -0.428 1.911 -0.684 -0.195 1.227
H 0.105 1.229 1.827 2.634 11.101 6.662
H -0.033 2.354 -0.943 1.460 0.339 0.041
H -3.545 1.189 -0.421 -3.040 -5.443 1.400

**COC/C(O)=C/Br**

Energy above the relaxed shape: 0.225 eV

14
positions, forces
C 0.625 0.242 -2.305 2.275 -1.605 2.336
O -0.016 0.452 -1.071 -0.493 -0.284 0.984
C 0.416 -0.459 -0.048 -0.018 0.324 -1.268
C -0.315 -0.205 1.232 1.733 -0.852 -0.647
O 0.133 -1.035 2.206 -1.033 0.290 0.989
C -1.197 0.746 1.355 -1.125 0.904 0.707
Br -2.028 0.997 3.020 -0.195 0.078 0.332
H 0.250 0.920 -2.982 -0.708 1.431 -1.433
H 1.744 0.354 -2.154 -1.043 0.111 -0.440
H 0.467 -0.781 -2.617 -0.156 -0.330 -0.430
H 0.239 -1.508 -0.342 0.008 0.239 -0.057
H 1.498 -0.326 0.057 -0.011 -0.118 0.400
H -0.411 -0.841 3.018 0.770 -0.279 -0.992
H -1.502 1.436 0.608 -0.003 0.092 -0.479

**O=C(CCCl)/N=C\c1ccc(Cl)cc1**

Energy above the relaxed shape: 9.071 eV

23
positions, forces
O -1.270 2.497 -0.730 1.592 -2.276 5.216
C -0.898 1.926 0.433 -5.155 0.074 -8.001
C 0.264 2.292 1.087 4.128 6.051 1.331
C 1.244 3.235 0.261 1.468 -1.956 -1.971
Cl 2.275 2.059 -0.994 -0.214 0.373 1.348
N -1.703 0.964 0.964 0.283 5.985 0.366
C -1.822 -0.230 0.967 3.657 -5.075 -0.634
C -0.777 -1.176 0.290 -2.129 8.784 -3.946
C -0.734 -2.437 0.620 -1.308 -3.384 3.248
C 0.056 -3.342 -0.014 2.246 -3.719 -2.033
C 0.848 -3.030 -1.212 -6.000 1.636 6.906
Cl 1.559 -4.132 -2.079 2.393 -2.806 -2.515
C 0.418 -1.806 -1.537 4.639 8.666 -7.599
C -0.154 -0.549 -1.080 0.267 -29.357 14.918
H 0.907 1.568 1.489 0.222 -1.250 1.014
H 0.034 3.153 1.808 -0.201 -1.724 0.072
H 0.888 3.654 -0.687 -0.818 0.921 1.379
H 2.058 3.812 0.833 -1.602 -1.077 -0.822
H -2.415 -0.668 1.702 -1.698 -0.948 0.821
H -1.408 -2.776 1.520 1.427 0.543 -1.842
H 0.022 -4.434 0.188 -0.058 0.876 0.541
H 1.111 -1.389 -2.517 -1.898 -1.453 1.665
H -0.197 0.186 -1.402 -1.239 21.115 -9.464

**C=C/C=C(/CO)C(=O)c1ccco1**

Energy above the relaxed shape: 1.847 eV

23
positions, forces
C 2.213 1.364 2.003 2.775 2.391 5.283
C 1.519 0.641 1.232 -4.176 -4.573 -2.167
C 1.399 0.837 -0.171 1.480 2.432 -2.367
C 0.693 0.194 -1.127 1.138 -0.324 2.525
C 0.909 0.360 -2.530 1.324 3.224 -3.658
O 1.692 -0.626 -3.217 -0.785 -0.557 1.305
C -0.101 -0.963 -0.836 -3.114 -2.521 1.029
O -0.034 -1.994 -1.502 0.621 0.260 -0.176
C -1.252 -0.933 0.167 3.791 4.091 -1.918
C -1.714 0.217 0.762 -0.262 -1.938 -0.114
C -2.813 -0.264 1.519 -1.975 7.462 3.177
C -2.908 -1.502 1.337 -1.525 -9.396 -1.239
O -1.920 -1.990 0.430 -2.265 -1.113 1.782
H 2.795 2.243 1.742 -0.173 -0.222 -0.421
H 2.261 1.129 3.114 -0.080 0.284 -1.552
H 0.891 -0.256 1.572 1.218 1.441 0.081
H 2.070 1.682 -0.587 -0.989 -1.328 0.648
H 1.500 1.378 -2.703 -1.382 -1.958 0.268
H -0.075 0.431 -3.040 0.449 0.143 0.139
H 1.287 -1.457 -2.881 0.493 0.376 -0.504
H -1.344 1.186 0.667 0.511 1.201 -0.116
H -3.538 0.349 2.222 1.759 -1.371 -1.707
H -3.594 -2.376 1.637 1.165 1.997 -0.298